# Conformers, calculated (gas phase, atoms numbered as in the SMILES, hydrogens last, machine-learned potential, ±0.4 kJ/mol)

## CC(=O)CC[C@H](Cl)CCO

conformer: shape, relative energy (kJ/mol)
- 1: C1-C2-C4-C5 -178°; C2-C4-C5-C6 -72°; C4-C5-C6-Cl7 -76°; C5-C6-C8-C9 -65°; C6-C8-C9-O10 -53°; hydrogen bond O10-H···O3 2.05 Å, 0.0
- 2: C1-C2-C4-C5 169°; C2-C4-C5-C6 -67°; C4-C5-C6-Cl7 -61°; C5-C6-C8-C9 -175°; C6-C8-C9-O10 60°, 7.1
- 3: C1-C2-C4-C5 175°; C2-C4-C5-C6 -67°; C4-C5-C6-Cl7 -61°; C5-C6-C8-C9 -174°; C6-C8-C9-O10 175°, 9.7
- 4: C1-C2-C4-C5 -179°; C2-C4-C5-C6 -175°; C4-C5-C6-Cl7 -60°; C5-C6-C8-C9 -60°; C6-C8-C9-O10 -55°, 12.0
- 5: C1-C2-C4-C5 175°; C2-C4-C5-C6 -68°; C4-C5-C6-Cl7 -62°; C5-C6-C8-C9 -68°; C6-C8-C9-O10 -177°, 13.9

## CC(=O)CC[C@H](Cl)[S@](C)=O

- 1: C1-C2-C4-C5 157°; C2-C4-C5-C6 -95°; C4-C5-C6-Cl7 -173°; C5-C6-S8-C9 57°, 0.0
- 2: C1-C2-C4-C5 -160°; C2-C4-C5-C6 56°; C4-C5-C6-Cl7 177°; C5-C6-S8-C9 51°, 1.2
- 3: C1-C2-C4-C5 177°; C2-C4-C5-C6 -65°; C4-C5-C6-Cl7 -60°; C5-C6-S8-C9 177°, 2.6
- 4: C1-C2-C4-C5 -161°; C2-C4-C5-C6 89°; C4-C5-C6-Cl7 65°; C5-C6-S8-C9 -177°, 3.3
- 5: C1-C2-C4-C5 179°; C2-C4-C5-C6 -65°; C4-C5-C6-Cl7 -63°; C5-C6-S8-C9 61°, 6.9

## CC(=O)CC[C@H](N)Cl

- 1: C1-C2-C4-C5 -158°; C2-C4-C5-C6 82°; C4-C5-C6-N7 -54°; C5-C6-N7-H17 -54°, 0.0
- 2: C1-C2-C4-C5 -176°; C2-C4-C5-C6 64°; C4-C5-C6-N7 179°; C5-C6-N7-H17 179°, 0.7
- 3: C1-C2-C4-C5 -179°; C2-C4-C5-C6 175°; C4-C5-C6-N7 58°; C5-C6-N7-H17 -62°, 6.2
- 4: C1-C2-C4-C5 80°; C2-C4-C5-C6 54°; C4-C5-C6-N7 40°; C5-C6-N7-H17 -63°; hydrogen bond N7-H···O3 2.23 Å, 6.9
- 5: C1-C2-C4-C5 91°; C2-C4-C5-C6 178°; C4-C5-C6-N7 -174°; C5-C6-N7-H17 180°, 10.0